# Conformers, computed (isolated molecules, atoms numbered as in the SMILES, hydrogens last, machine-learned potential, ±0.1 kcal/mol)

## N[C@H]1C[C@@H](S(=O)(=O)Nc2nccnn2)NC[C@H]1O

conformer	shape	energy above the lowest (kcal/mol)
1	H19-N1-C2-C3 172°; C3-C4-S5-O6 38°; C4-S5-N8-C9 -81°; S5-N8-C9-N10 -149°; C16-C17-O18-H32 35°; N1 on C2 equatorial; S5 on C4 equatorial; O18 on C17 axial; hydrogen bond O18-H···N15 2.26 Å	0.00
2	H19-N1-C2-C3 -68°; C3-C4-S5-O6 39°; C4-S5-N8-C9 -85°; S5-N8-C9-N10 34°; C16-C17-O18-H32 36°; N1 on C2 equatorial; S5 on C4 equatorial; O18 on C17 axial; hydrogen bond O18-H···N15 2.28 Å	0.29
3	H19-N1-C2-C3 -68°; C3-C4-S5-O6 165°; C4-S5-N8-C9 -101°; S5-N8-C9-N10 -146°; C16-C17-O18-H32 36°; N1 on C2 equatorial; S5 on C4 equatorial; O18 on C17 axial; hydrogen bond O18-H···N15 2.27 Å	0.95
4	H19-N1-C2-C3 46°; C3-C4-S5-O6 161°; C4-S5-N8-C9 87°; S5-N8-C9-N10 -37°; C16-C17-O18-H32 159°; N1 on C2 equatorial; S5 on C4 equatorial; O18 on C17 axial; hydrogen bond N15-H···N10 2.20 Å; hydrogen bond O18-H···N1 2.18 Å	1.34
5	H19-N1-C2-C3 167°; C3-C4-S5-O6 69°; C4-S5-N8-C9 -78°; S5-N8-C9-N10 -149°; C16-C17-O18-H32 54°; N1 on C2 equatorial; S5 on C4 equatorial; O18 on C17 axial	4.54

## N[C@H]1C[C@H](S(=O)(=O)c2nnno2)C[C@H]1C(=O)c1cnccn1

conformer	shape	energy above the lowest (kcal/mol)
1	H23-N1-C2-C3 64°; C3-C4-S5-O6 -72°; C4-S5-C8-N9 -12°; C13-C14-C15-O16 117°; C14-C15-C17-C18 172°; hydrogen bond N1-H···O16 2.19 Å	0.00
2	H23-N1-C2-C3 63°; C3-C4-S5-O6 68°; C4-S5-C8-N9 -11°; C13-C14-C15-O16 25°; C14-C15-C17-C18 -178°	0.02
3	H23-N1-C2-C3 64°; C3-C4-S5-O6 -44°; C4-S5-C8-N9 12°; C13-C14-C15-O16 24°; C14-C15-C17-C18 179°	0.13
4	H23-N1-C2-C3 179°; C3-C4-S5-O6 53°; C4-S5-C8-N9 -1°; C13-C14-C15-O16 24°; C14-C15-C17-C18 -180°	1.10
5	H23-N1-C2-C3 -59°; C3-C4-S5-O6 63°; C4-S5-C8-N9 -16°; C13-C14-C15-O16 6°; C14-C15-C17-C18 -172°	1.53

## N[C@H]1C[C@H](S(=O)(=O)c2nnno2)C[C@@H]1C(=O)c1cnccn1

conformer	shape	energy above the lowest (kcal/mol)
1	H23-N1-C2-C3 66°; C3-C4-S5-O6 -74°; C4-S5-C8-N9 -9°; C13-C14-C15-O16 -116°; C14-C15-C17-C18 -163°	0.00
2	H23-N1-C2-C3 64°; C3-C4-S5-O6 171°; C4-S5-C8-N9 16°; C13-C14-C15-O16 -118°; C14-C15-C17-C18 -165°	0.24
3	H23-N1-C2-C3 58°; C3-C4-S5-O6 67°; C4-S5-C8-N9 -11°; C13-C14-C15-O16 -114°; C14-C15-C17-C18 -174°	0.53
4	H23-N1-C2-C3 62°; C3-C4-S5-O6 85°; C4-S5-C8-N9 -32°; C13-C14-C15-O16 7°; C14-C15-C17-C18 167°	0.87

## N[C@H]1C[C@@H](S(=O)(=O)c2nnno2)C[C@H]1C(=O)c1cnccn1

conformer	shape	energy above the lowest (kcal/mol)
1	H23-N1-C2-C3 -176°; C3-C4-S5-O6 -49°; C4-S5-C8-N9 87°; C13-C14-C15-O16 118°; C14-C15-C17-C18 167°; hydrogen bond N1-H···O16 2.15 Å	0.00
2	H23-N1-C2-C3 58°; C3-C4-S5-O6 -51°; C4-S5-C8-N9 -85°; C13-C14-C15-O16 24°; C14-C15-C17-C18 -179°	0.42
3	H23-N1-C2-C3 -174°; C3-C4-S5-O6 -67°; C4-S5-C8-N9 15°; C13-C14-C15-O16 16°; C14-C15-C17-C18 -176°; hydrogen bond N1-H···O7 2.26 Å	0.98
4	H23-N1-C2-C3 -49°; C3-C4-S5-O6 47°; C4-S5-C8-N9 -12°; C13-C14-C15-O16 17°; C14-C15-C17-C18 -175°	1.07

## N[C@H]1C[C@@H](S(=O)(=O)c2nnno2)C[C@@H]1C(=O)c1cnccn1

conformer	shape	energy above the lowest (kcal/mol)
1	H23-N1-C2-C3 -170°; C3-C4-S5-O6 47°; C4-S5-C8-N9 -11°; C13-C14-C15-O16 -17°; C14-C15-C17-C18 177°	0.00
2	H23-N1-C2-C3 175°; C3-C4-S5-O6 -64°; C4-S5-C8-N9 8°; C13-C14-C15-O16 -115°; C14-C15-C17-C18 -174°	0.59
3	H23-N1-C2-C3 60°; C3-C4-S5-O6 180°; C4-S5-C8-N9 -6°; C13-C14-C15-O16 -11°; C14-C15-C17-C18 -178°	0.94
4	H23-N1-C2-C3 -45°; C3-C4-S5-O6 70°; C4-S5-C8-N9 11°; C13-C14-C15-O16 -103°; C14-C15-C17-C18 -179°	1.28
5	H23-N1-C2-C3 174°; C3-C4-S5-O6 -47°; C4-S5-C8-N9 -5°; C13-C14-C15-O16 -112°; C14-C15-C17-C18 -175°	1.50

## N[C@H]1C[C@H](S(N)(=O)=O)c2ncc3cnnc(CO)c3c21

conformer	shape	energy above the lowest (kcal/mol)
1	H21-N1-C2-C3 63°; C3-C4-S5-N6 -180°; C4-S5-N6-H27 -77°; N15-C16-C17-O18 5°; C16-C17-O18-H33 -6°; hydrogen bond N6-H···N10 2.23 Å; hydrogen bond O18-H···N15 1.96 Å	0.00
2	H21-N1-C2-C3 63°; C3-C4-S5-N6 180°; C4-S5-N6-H27 -76°; N15-C16-C17-O18 -109°; C16-C17-O18-H33 68°; hydrogen bond N6-H···N10 2.22 Å	0.55
3	H21-N1-C2-C3 -59°; C3-C4-S5-N6 174°; C4-S5-N6-H27 77°; N15-C16-C17-O18 105°; C16-C17-O18-H33 75°; hydrogen bond O18-H···N1 1.87 Å	0.83
4	H21-N1-C2-C3 -170°; C3-C4-S5-N6 174°; C4-S5-N6-H27 78°; N15-C16-C17-O18 6°; C16-C17-O18-H33 -7°; hydrogen bond O18-H···N15 1.95 Å	1.46
5	H21-N1-C2-C3 -58°; C3-C4-S5-N6 179°; C4-S5-N6-H27 52°; N15-C16-C17-O18 4°; C16-C17-O18-H33 -4°; hydrogen bond N6-H···N10 2.24 Å; hydrogen bond O18-H···N15 1.95 Å	1.50